Calculated bond dissociation enthalpy by substituent (gas phase, 298.15 K, ±2 kJ/mol)

substituent: molecule | product | bond dissociation enthalpy (kJ/mol)
dimethylamino: CC(C)N1CCC(N(C)C)CC1 | CC(C)N1[CH]CC(N(C)C)CC1 + [H] | 374
carboxy: CC(C)N1CCC(C(=O)O)CC1 | CC(C)N1[CH]CC(C(=O)O)CC1 + [H] | 380
acetyl: CC(=O)C1CCN(C(C)C)CC1 | CC(=O)C1C[CH]N(C(C)C)CC1 + [H] | 381
bromo: CC(C)N1CCC(Br)CC1 | CC(C)N1[CH]CC(Br)CC1 + [H] | 381
methylsulfonyl: CC(C)N1CCC(S(C)(=O)=O)CC1 | CC(C)N1[CH]CC(S(C)(=O)=O)CC1 + [H] | 381
hydroxymethyl: CC(C)N1CCC(CO)CC1 | CC(C)N1[CH]CC(CO)CC1 + [H] | 381
methoxycarbonyl: COC(=O)C1CCN(C(C)C)CC1 | COC(=O)C1C[CH]N(C(C)C)CC1 + [H] | 381
fluoro: CC(C)N1CCC(F)CC1 | CC(C)N1[CH]CC(F)CC1 + [H] | 384